## Conformers (calculated, isolated molecules, atoms numbered as in the SMILES, hydrogens last, machine-learned potential, ±0.004 eV)

### CCc1cc(CNC(=O)[C@@H]2CCCN2)ccc1CO

conformer: shape, energy above the lowest (eV)
1: C1-C2-C3-C4 4°; C4-C5-C6-N7 68°; C5-C6-N7-C8 -92°; C6-N7-C8-O9 -4°; N7-C8-C10-C11 121°; hydrogen bond N7-H···N14 2.13 Å, 0.000
2: C1-C2-C3-C4 103°; C4-C5-C6-N7 108°; C5-C6-N7-C8 93°; C6-N7-C8-O9 6°; N7-C8-C10-C11 125°; hydrogen bond N7-H···N14 2.10 Å, 0.009
3: C1-C2-C3-C4 88°; C4-C5-C6-N7 62°; C5-C6-N7-C8 -96°; C6-N7-C8-O9 -6°; N7-C8-C10-C11 113°; hydrogen bond N7-H···N14 2.12 Å, 0.030
4: C1-C2-C3-C4 79°; C4-C5-C6-N7 112°; C5-C6-N7-C8 95°; C6-N7-C8-O9 7°; N7-C8-C10-C11 142°; hydrogen bond N7-H···N14 2.12 Å, 0.030
5: C1-C2-C3-C4 1°; C4-C5-C6-N7 115°; C5-C6-N7-C8 96°; C6-N7-C8-O9 5°; N7-C8-C10-C11 139°; hydrogen bond N7-H···N14 2.12 Å, 0.068

### CCc1cc(CNC(C)=O)cc(OC(F)(F)F)c1C(F)(F)F

1: C1-C2-C3-C4 -78°; C4-C5-C6-N7 82°; C5-C6-N7-C8 -83°; C6-N7-C8-C9 174°; C11-C12-O13-C14 79°, 0.000
2: C1-C2-C3-C4 -79°; C4-C5-C6-N7 -72°; C5-C6-N7-C8 90°; C6-N7-C8-C9 -180°; C11-C12-O13-C14 82°, 0.011
3: C1-C2-C3-C4 79°; C4-C5-C6-N7 118°; C5-C6-N7-C8 92°; C6-N7-C8-C9 -178°; C11-C12-O13-C14 85°, 0.011
4: C1-C2-C3-C4 79°; C4-C5-C6-N7 114°; C5-C6-N7-C8 91°; C6-N7-C8-C9 -176°; C11-C12-O13-C14 86°, 0.012
5: C1-C2-C3-C4 95°; C4-C5-C6-N7 -120°; C5-C6-N7-C8 -93°; C6-N7-C8-C9 175°; C11-C12-O13-C14 -62°, 0.017

### CCc1cc(CS[C@@H]2CCC[C@H](OC)C2)cc2[nH]ccc12

1: C1-C2-C3-C4 -102°; C4-C5-C6-S7 -116°; C5-C6-S7-C8 49°; C6-S7-C8-C9 -172°; C11-C12-O13-C14 163°; S7 on C8 equatorial; O13 on C12 equatorial, 0.000
2: C1-C2-C3-C4 103°; C4-C5-C6-S7 68°; C5-C6-S7-C8 58°; C6-S7-C8-C9 -91°; C11-C12-O13-C14 167°; S7 on C8 equatorial; O13 on C12 equatorial, 0.042
3: C1-C2-C3-C4 102°; C4-C5-C6-S7 122°; C5-C6-S7-C8 -63°; C6-S7-C8-C9 81°; C11-C12-O13-C14 73°; S7 on C8 equatorial; O13 on C12 equatorial, 0.060
4: C1-C2-C3-C4 100°; C4-C5-C6-S7 -128°; C5-C6-S7-C8 72°; C6-S7-C8-C9 -74°; C11-C12-O13-C14 164°; S7 on C8 equatorial; O13 on C12 equatorial, 0.069
5: C1-C2-C3-C4 -42°; C4-C5-C6-S7 104°; C5-C6-S7-C8 -58°; C6-S7-C8-C9 -144°; C11-C12-O13-C14 74°; S7 on C8 equatorial; O13 on C12 equatorial, 0.089

### CCc1cc(CS[C@@H]2CN[C@@H](OCS(N)(=O)=O)O2)cnn1

1: C1-C2-C3-C4 94°; C4-C5-C6-S7 68°; C5-C6-S7-C8 71°; C6-S7-C8-C9 -149°; N10-C11-O12-C13 -167°; hydrogen bond N15-H···O18 2.16 Å, 0.000
2: C1-C2-C3-C4 95°; C4-C5-C6-S7 75°; C5-C6-S7-C8 58°; C6-S7-C8-C9 180°; N10-C11-O12-C13 -97°; hydrogen bond N15-H···N10 2.26 Å, 0.040
3: C1-C2-C3-C4 79°; C4-C5-C6-S7 126°; C5-C6-S7-C8 -76°; C6-S7-C8-C9 151°; N10-C11-O12-C13 -103°, 0.051
4: C1-C2-C3-C4 72°; C4-C5-C6-S7 -52°; C5-C6-S7-C8 104°; C6-S7-C8-C9 56°; N10-C11-O12-C13 -145°; hydrogen bond N15-H···O18 2.20 Å, 0.101
5: C1-C2-C3-C4 93°; C4-C5-C6-S7 119°; C5-C6-S7-C8 -63°; C6-S7-C8-C9 80°; N10-C11-O12-C13 -150°, 0.193

### CCc1cc(CS[C@@H]2CN[C@H](OCS(N)(=O)=O)O2)cnn1

1: C1-C2-C3-C4 93°; C4-C5-C6-S7 -10°; C5-C6-S7-C8 93°; C6-S7-C8-C9 71°; N10-C11-O12-C13 177°; hydrogen bond N15-H···N20 2.20 Å, 0.000
2: C1-C2-C3-C4 -179°; C4-C5-C6-S7 96°; C5-C6-S7-C8 -90°; C6-S7-C8-C9 -176°; N10-C11-O12-C13 -166°, 0.004
3: C1-C2-C3-C4 -77°; C4-C5-C6-S7 -140°; C5-C6-S7-C8 65°; C6-S7-C8-C9 45°; N10-C11-O12-C13 154°; hydrogen bond N15-H···N21 1.90 Å, 0.038
4: C1-C2-C3-C4 175°; C4-C5-C6-S7 110°; C5-C6-S7-C8 -88°; C6-S7-C8-C9 178°; N10-C11-O12-C13 -65°; hydrogen bond N15-H···N21 2.18 Å, 0.042
5: C1-C2-C3-C4 71°; C4-C5-C6-S7 -107°; C5-C6-S7-C8 50°; C6-S7-C8-C9 163°; N10-C11-O12-C13 148°, 0.063

### CCc1cc(Cl)c(C(F)(F)F)c(CCO)c1

1: C1-C2-C3-C4 87°; C5-C7-C8-F9 -177°; C7-C12-C13-C14 -83°; C12-C13-C14-O15 -62°; C13-C14-O15-H27 67°, 0.000
2: C1-C2-C3-C4 89°; C5-C7-C8-F9 177°; C7-C12-C13-C14 83°; C12-C13-C14-O15 62°; C13-C14-O15-H27 -67°, 0.002
3: C1-C2-C3-C4 176°; C5-C7-C8-F9 -178°; C7-C12-C13-C14 -83°; C12-C13-C14-O15 -63°; C13-C14-O15-H27 68°, 0.031
4: C1-C2-C3-C4 16°; C5-C7-C8-F9 59°; C7-C12-C13-C14 82°; C12-C13-C14-O15 64°; C13-C14-O15-H27 -67°, 0.032
5: C1-C2-C3-C4 100°; C5-C7-C8-F9 -180°; C7-C12-C13-C14 -81°; C12-C13-C14-O15 -177°; C13-C14-O15-H27 -176°, 0.045